**Enthalpies of homolysis, computed (isolated molecules, 298.15 K, ±2 kJ/mol)**

C=CCC1=CCCC1CC#N

bond: radicals formed | enthalpy of homolysis (kJ/mol)
- C-C: C=CCC1=CCC[CH]1 + [CH2]C#N | 291
- C-H: C=C[CH]C1=CCCC1CC#N + [H] | 326
- C-H: C=CCC1=C[CH]CC1CC#N + [H] | 355
- C-H: C=CCC1=CCC[C]1CC#N + [H] | 355
- C-C: [CH]=C + [CH2]C1=CCCC1CC#N | 362
- C-C: [CH2]C=C + N#CCC1[C]=CCC1 | 383
- C-H: C=CCC1=CCCC1[CH]C#N + [H] | 388
- C-H: C=CCC1=CC[CH]C1CC#N + [H] | 406
- C-H: C=[C]CC1=CCCC1CC#N + [H] | 452
- C-H: [CH]=CCC1=CCCC1CC#N + [H] | 464
- C-H: C=CCC1=[C]CCC1CC#N + [H] | 477
- C-C: [CH2]C1CCC=C1CC=C + [C]#N | 509

CC(=O)ON=Cc1ccccc1

- N-O: CC([O])=O + [N]=Cc1ccccc1 | 215
- C-O: C[C]=O + [O]N=Cc1ccccc1 | 300
- C-C: [CH3] + O=[C]ON=Cc1ccccc1 | 386
- C-H: [CH2]C(=O)ON=Cc1ccccc1 + [H] | 412
- C-H: CC(=O)ON=[C]c1ccccc1 + [H] | 432
- C-C: [CH]=NOC(C)=O + [c]1ccccc1 | 470
- C-H: CC(=O)ON=Cc1c[c]ccc1 + [H] | 472
- C-H: CC(=O)ON=Cc1cc[c]cc1 + [H] | 472
- C-H: CC(=O)ON=Cc1[c]cccc1 + [H] | 473

CC(=O)C1CNC(F)O1

- C-C: C[C]=O + FC1NC[CH]O1 | 338
- C-H: CC(=O)[C]1CNC(F)O1 + [H] | 354
- C-C: [CH3] + O=[C]C1CNC(F)O1 | 364
- C-H: CC(=O)C1[CH]NC(F)O1 + [H] | 390
- C-H: [CH2]C(=O)C1CNC(F)O1 + [H] | 401
- N-H: CC(=O)C1C[N]C(F)O1 + [H] | 414
- C-H: CC(=O)C1CN[C](F)O1 + [H] | 422
- C-F: CC(=O)C1CN[CH]O1 + [F] | 500

CCNS(=O)(=O)c1cccc(OC(C)=O)c1

- N-S: CC[NH] + CC(=O)Oc1cccc([S](=O)=O)c1 | 315
- C-O: CCNS(=O)(=O)c1cccc([O])c1 + C[C]=O | 328
- C-S: CCN[S](=O)=O + CC(=O)Oc1c[c]ccc1 | 357
- C-C: [CH3] + [CH2]NS(=O)(=O)c1cccc(OC(C)=O)c1 | 360
- C-N: [CH2]C + CC(=O)Oc1cccc(S([NH])(=O)=O)c1 | 379
- C-C: CCNS(=O)(=O)c1cccc(O[C]=O)c1 + [CH3] | 396
- C-H: C[CH]NS(=O)(=O)c1cccc(OC(C)=O)c1 + [H] | 397
- C-H: [CH2]C(=O)Oc1cccc(S(=O)(=O)NCC)c1 + [H] | 411
- C-O: CCNS(=O)(=O)c1c[c]ccc1 + CC([O])=O | 421
- N-H: CC[N]S(=O)(=O)c1cccc(OC(C)=O)c1 + [H] | 425
- C-H: [CH2]CNS(=O)(=O)c1cccc(OC(C)=O)c1 + [H] | 426
- C-H: CCNS(=O)(=O)c1c[c]cc(OC(C)=O)c1 + [H] | 474
- C-H: CCNS(=O)(=O)c1[c]c(OC(C)=O)ccc1 + [H] | 479
- C-H: CCNS(=O)(=O)c1[c]ccc(OC(C)=O)c1 + [H] | 481
- C-H: CCNS(=O)(=O)c1cc[c]c(OC(C)=O)c1 + [H] | 482